Computed conformers (isolated molecules, atoms numbered as in the SMILES, hydrogens last, from a machine-learned potential, ±0.4 kJ/mol)

**N#C[C@@H]1C[C@H](Oc2cn[nH]c2)[C@@H]2CCC[C@@H]2S1**

conformer  shape                                                                                                                  energy above the lowest (kJ/mol)
1          C4-C5-O6-C7 169°; C5-O6-C7-C8 -25°; C2 on C3 equatorial; O6 on C5 equatorial; C13 on C12 axial; C15 on C16 equatorial  0.0
2          C4-C5-O6-C7 161°; C5-O6-C7-C8 174°; C2 on C3 equatorial; O6 on C5 equatorial; C13 on C12 axial; C15 on C16 equatorial  1.3
3          C4-C5-O6-C7 72°; C5-O6-C7-C8 67°; C2 on C3 equatorial; O6 on C5 equatorial; C13 on C12 axial; C15 on C16 equatorial    1.4
4          C4-C5-O6-C7 71°; C5-O6-C7-C8 25°; C2 on C3 equatorial; O6 on C5 equatorial; C13 on C12 axial; C15 on C16 equatorial    1.6
5          C4-C5-O6-C7 77°; C5-O6-C7-C8 -178°; C2 on C3 equatorial; O6 on C5 equatorial; C13 on C12 axial; C15 on C16 equatorial  1.6

**N#C[C@@H]1C[C@H](S(=O)(=O)Nc2cccc(CCO)c2)O[C@@H](Cl)O1**

conformer  shape                                                                                                                                                          energy above the lowest (kJ/mol)
1          C4-C5-S6-O7 35°; C5-S6-N9-C10 58°; S6-N9-C10-C11 69°; C13-C14-C15-C16 -180°; C14-C15-C16-O17 62°; C2 on C3 equatorial; S6 on C5 equatorial; Cl21 on C20 axial  0.0
2          C4-C5-S6-O7 173°; C5-S6-N9-C10 67°; S6-N9-C10-C11 61°; C13-C14-C15-C16 -45°; C14-C15-C16-O17 74°                                                               25.0
3          C4-C5-S6-O7 -53°; C5-S6-N9-C10 76°; S6-N9-C10-C11 66°; C13-C14-C15-C16 -117°; C14-C15-C16-O17 54°                                                              26.9
4          C4-C5-S6-O7 33°; C5-S6-N9-C10 63°; S6-N9-C10-C11 46°; C13-C14-C15-C16 -99°; C14-C15-C16-O17 -176°                                                              29.3
5          C4-C5-S6-O7 -75°; C5-S6-N9-C10 -56°; S6-N9-C10-C11 -66°; C13-C14-C15-C16 -123°; C14-C15-C16-O17 -71°                                                           31.3

**N#C[C@@H]1C[C@H](S(=O)(=O)Nc2cccc(CCO)c2)O[C@H](Cl)O1**

conformer  shape                                                                                                                                                                  energy above the lowest (kJ/mol)
1          C4-C5-S6-O7 41°; C5-S6-N9-C10 67°; S6-N9-C10-C11 61°; C13-C14-C15-C16 158°; C14-C15-C16-O17 67°; hydrogen bond O17-H···N1 2.16 Å                                       0.0
2          C4-C5-S6-O7 -59°; C5-S6-N9-C10 -54°; S6-N9-C10-C11 116°; C13-C14-C15-C16 89°; C14-C15-C16-O17 62°; C2 on C3 equatorial; S6 on C5 equatorial; Cl21 on C20 equatorial    7.4
3          C4-C5-S6-O7 -56°; C5-S6-N9-C10 -49°; S6-N9-C10-C11 -61°; C13-C14-C15-C16 100°; C14-C15-C16-O17 -179°                                                                   12.1
4          C4-C5-S6-O7 51°; C5-S6-N9-C10 -101°; S6-N9-C10-C11 36°; C13-C14-C15-C16 -101°; C14-C15-C16-O17 -69°; C2 on C3 equatorial; S6 on C5 equatorial; Cl21 on C20 equatorial  15.7

**N#C[C@@H]1C[C@@H](S(=O)(=O)c2nnno2)C[C@@H]1NC1CCCCC1**

conformer  shape                                                                                                     energy above the lowest (kJ/mol)
1          C4-C5-S6-O7 73°; C5-S6-C9-N10 13°; C14-C15-N16-C17 -177°; C15-N16-C17-C18 -68°; N16 on C17 equatorial     0.0
2          C4-C5-S6-O7 -175°; C5-S6-C9-N10 -10°; C14-C15-N16-C17 -178°; C15-N16-C17-C18 171°; N16 on C17 equatorial  0.1
3          C4-C5-S6-O7 66°; C5-S6-C9-N10 13°; C14-C15-N16-C17 99°; C15-N16-C17-C18 169°; N16 on C17 equatorial       3.9
4          C4-C5-S6-O7 69°; C5-S6-C9-N10 7°; C14-C15-N16-C17 156°; C15-N16-C17-C18 157°; N16 on C17 equatorial       4.2
5          C4-C5-S6-O7 68°; C5-S6-C9-N10 12°; C14-C15-N16-C17 175°; C15-N16-C17-C18 -170°; N16 on C17 equatorial     5.5

**N#C[C@@H]1C[C@@H](S(=O)(=O)c2nnno2)C[C@H]1NC1CCCCC1**

conformer  shape                                                                                                     energy above the lowest (kJ/mol)
1          C4-C5-S6-O7 -50°; C5-S6-C9-N10 -90°; C14-C15-N16-C17 -178°; C15-N16-C17-C18 -109°; N16 on C17 equatorial  0.0
2          C4-C5-S6-O7 -47°; C5-S6-C9-N10 95°; C14-C15-N16-C17 -71°; C15-N16-C17-C18 -43°; N16 on C17 equatorial     1.9
3          C4-C5-S6-O7 69°; C5-S6-C9-N10 13°; C14-C15-N16-C17 71°; C15-N16-C17-C18 -134°; N16 on C17 equatorial      8.1
4          C4-C5-S6-O7 69°; C5-S6-C9-N10 12°; C14-C15-N16-C17 -66°; C15-N16-C17-C18 167°; N16 on C17 equatorial      9.0
5          C4-C5-S6-O7 67°; C5-S6-C9-N10 19°; C14-C15-N16-C17 91°; C15-N16-C17-C18 168°; N16 on C17 equatorial       10.1

**N#C[C@@H]1C[C@@H](CCc2cn[nH]c2)[C@@H](F)[C@H](S)C1**

conformer  shape                                                                                                                                                         energy above the lowest (kJ/mol)
1          C4-C5-C6-C7 -174°; C5-C6-C7-C8 55°; C6-C7-C8-C9 -108°; C13-C15-S16-H31 -68°; C2 on C3 axial; C6 on C5 equatorial; F14 on C13 axial; S16 on C15 axial          0.0
2          C4-C5-C6-C7 -96°; C5-C6-C7-C8 54°; C6-C7-C8-C9 79°; C13-C15-S16-H31 172°; C2 on C3 axial; C6 on C5 equatorial; F14 on C13 axial; S16 on C15 axial             5.4
3          C4-C5-C6-C7 -177°; C5-C6-C7-C8 174°; C6-C7-C8-C9 -81°; C13-C15-S16-H31 77°; C2 on C3 axial; C6 on C5 equatorial; F14 on C13 axial; S16 on C15 axial           8.4
4          C4-C5-C6-C7 -51°; C5-C6-C7-C8 88°; C6-C7-C8-C9 60°; C13-C15-S16-H31 -72°; C2 on C3 equatorial; C6 on C5 axial; F14 on C13 equatorial; S16 on C15 equatorial   8.5
5          C4-C5-C6-C7 -166°; C5-C6-C7-C8 54°; C6-C7-C8-C9 75°; C13-C15-S16-H31 -70°; C2 on C3 equatorial; C6 on C5 axial; F14 on C13 equatorial; S16 on C15 equatorial  10.3